# Geometry, computed (gas phase, Å, at the energy minimum)

## C[S@](=O)[C@@H](O)/C=C\N, C4H9NO2S

Rotational constants (GHz): 2.916, 1.332, 1.196

17
C[S@](=O)[C@@H](O)/C=C\N
O -0.546 0.395 1.350
N -1.284 1.401 -1.239
S 1.401 -0.623 -0.192
H -0.267 1.458 -1.220
H -2.553 -0.098 -2.013
H 3.318 -0.153 1.077
H -1.700 -1.905 -0.697
H -0.901 1.091 0.779
H 1.835 0.496 1.849
C -1.742 0.087 -1.322
C -1.287 -0.918 -0.559
C 2.284 -0.354 1.343
H -0.258 -1.597 1.195
H -1.681 2.015 -1.928
H 2.222 -1.255 1.952
C -0.294 -0.720 0.547
O 1.451 0.682 -0.921

## C[C@H](CN)[N+](=O)[O-], C3H8N2O2

Rotational constants (GHz): 3.439, 2.422, 1.751

15
C[C@H](CN)[N+](=O)[O-]
H 1.865 0.590 -0.919
H -2.371 0.376 -0.141
H 2.068 -1.093 -0.420
N 0.002 1.239 0.908
H 2.445 0.209 0.713
H 0.240 -0.769 1.298
H -2.613 -1.127 -0.711
C -0.647 -0.576 -0.651
H -0.383 -1.601 -0.914
H -0.505 0.043 -1.541
O -0.599 1.992 0.153
O 0.390 1.532 2.025
C 0.339 -0.146 0.413
C 1.773 -0.102 -0.083
N -2.006 -0.568 -0.129

## CC(C)(C)N(N)[C@]1(N)CSCN1, C7H18N4S

Rotational constants (GHz): 1.611, 0.544, 0.498

30
CC(C)(C)N(N)[C@]1(N)CSCN1
C -0.383 0.392 2.178
H 1.814 0.073 -1.507
C -0.827 0.841 -2.206
C 0.801 0.181 1.233
H 2.073 0.852 2.822
C 1.941 1.055 1.759
C -0.470 -0.059 -0.998
H -0.909 1.870 -1.863
H 1.574 1.700 -1.444
H 0.397 -1.955 1.112
H -1.994 0.575 0.149
N -1.719 -0.299 -0.285
H -0.028 -2.052 -0.876
H 1.694 2.110 1.635
S -2.418 0.232 -2.821
H -0.388 -1.545 -2.394
N 0.083 -1.294 -1.534
H -2.649 -1.756 -1.458
H -3.716 -0.471 -0.864
H 2.018 -1.485 0.549
H -0.089 0.772 -3.002
C -2.723 -0.694 -1.240
N 0.475 0.673 -0.145
C 1.239 -1.284 1.283
H 2.873 0.860 1.241
H -1.196 -0.300 1.988
H -0.751 1.416 2.098
H 1.637 -1.511 2.272
N 1.684 0.867 -0.884
H -0.043 0.239 3.202

## C#CC/C=N\C(=O)CC#N, C7H6N2O

Rotational constants (GHz): 2.152, 0.849, 0.689

16
C#CC/C=N\C(=O)CC#N
H -2.968 -1.476 3.579
C -1.818 -0.671 1.800
H -0.208 -2.197 0.321
O 2.090 1.111 0.722
H 2.403 0.411 -2.221
C 0.037 -1.140 0.271
C 1.658 0.481 -0.209
H -0.644 0.805 0.867
H -1.723 -0.075 -0.210
C -1.060 -0.179 0.654
C -2.426 -1.106 2.744
H 2.056 2.043 -1.611
C 1.705 1.015 -1.641
N 1.202 -0.832 -0.125
C 0.384 0.942 -2.259
N -0.689 0.869 -2.683

## NC(=O)N[C@H](C(=O)O)c1ccccc1, C9H10N2O3

Rotational constants (GHz): 0.863, 0.552, 0.415

24
NC(=O)N[C@H](C(=O)O)c1ccccc1
H 3.496 2.641 -0.192
C -1.725 0.060 1.521
H -0.372 -1.513 1.081
C 2.836 0.722 0.504
C 0.465 0.310 0.374
H 1.885 -1.111 1.110
H -2.387 -0.674 -0.661
H -1.899 0.701 3.261
O -1.214 0.262 2.740
H 3.829 0.382 0.760
N -1.806 -2.391 -2.377
C -0.726 -0.601 0.597
C 0.280 1.577 -0.175
N -1.414 -0.935 -0.627
C 1.744 -0.117 0.708
H -2.319 -1.655 -2.829
C 1.368 2.416 -0.376
O -2.845 0.377 1.208
H -0.715 1.904 -0.449
H 1.220 3.400 -0.797
C 2.649 1.989 -0.034
H -1.374 -3.049 -3.002
C -0.988 -2.037 -1.323
O 0.012 -2.660 -1.022

## F[C@H](Cc1cccs1)[C@@H]1CO1, C8H9FOS

Rotational constants (GHz): 1.785, 0.646, 0.546

20
F[C@H](Cc1cccs1)[C@@H]1CO1
C -0.047 -1.134 -0.656
H 0.330 2.161 3.102
F 2.048 -0.153 1.229
H -1.059 -1.237 1.195
H 1.018 -1.198 -4.015
H 0.324 1.503 0.055
H 0.435 -2.168 1.162
C 0.187 1.259 1.102
H -2.036 -0.403 -1.034
C 0.039 2.336 2.074
C -1.081 -0.702 -1.442
C 0.514 -1.110 -3.067
C -0.761 -0.686 -2.827
H -1.444 -0.378 -3.604
C -0.029 -1.237 0.836
C 0.690 -0.088 1.526
O -1.098 1.580 1.635
S 1.326 -1.518 -1.617
H 0.057 3.363 1.737
H 0.585 -0.189 2.608